Relaxed molecules: calculated positions (Å); atoms in the order of the SMILES, hydrogens last

**C=C[C@@H](SC#N)c1ccncc1**

Bonds of each atom but hydrogen, with their lengths:
C1: C2 1.332, H13 1.081, H14 1.080
C2: C1 1.332, C3 1.491, H15 1.083
C3: C2 1.491, S4 1.855, C7 1.506, H16 1.090
S4: C3 1.855, C5 1.687
C5: S4 1.687, N6 1.162
N6: C5 1.162
C7: C3 1.506, C8 1.391, C12 1.393
C8: C7 1.391, C9 1.390, H17 1.081
C9: C8 1.390, N10 1.334, H18 1.081
N10: C9 1.334, C11 1.335
C11: N10 1.335, C12 1.388, H19 1.083
C12: C7 1.393, C11 1.388, H20 1.081

Double bond: C1=C2
Triple bond: C5#N6
Aromatic bonds: C7:C8, C7:C12, C8:C9, C9:N10, N10:C11, C11:C12

C3 [C@@H]: H16, S4, C7 clockwise seen from C2

atom x y z
C1 -2.434 0.520 1.581
C2 -1.714 0.106 0.540
C3 -0.326 -0.420 0.684
S4 -0.293 -2.261 0.456
C5 -1.308 -2.678 1.738
N6 -2.000 -2.964 2.627
C7 0.642 0.122 -0.334
C8 1.784 0.806 0.068
C9 2.648 1.300 -0.902
N10 2.453 1.153 -2.213
C11 1.356 0.491 -2.589
C12 0.429 -0.038 -1.701
H13 -2.034 0.497 2.585
H14 -3.443 0.884 1.454
H15 -2.129 0.115 -0.460
H16 0.049 -0.232 1.690
H17 2.000 0.954 1.117
H18 3.541 1.836 -0.611
H19 1.212 0.377 -3.656
H20 -0.435 -0.569 -2.075

**COC(=O)[C@@H](CC(C)=O)OC(C)=O**

Bonds of each atom but hydrogen, with their lengths:
C1: O2 1.432, H14 1.088, H15 1.087, H16 1.082
O2: C1 1.432, C3 1.327
C3: O2 1.327, O4 1.205, C5 1.520
O4: C3 1.205
C5: C3 1.520, C6 1.513, O10 1.423, H17 1.090
C6: C5 1.513, C7 1.516, H18 1.093, H19 1.090
C7: C6 1.516, C8 1.504, O9 1.210
C8: C7 1.504, H20 1.089, H21 1.091, H22 1.085
O9: C7 1.210
O10: C5 1.423, C11 1.353
C11: O10 1.353, C12 1.497, O13 1.201
C12: C11 1.497, H23 1.084, H24 1.088, H25 1.089
O13: C11 1.201

Double bonds: C3=O4, C7=O9, C11=O13

C5 [C@@H]: H17, C6, O10 clockwise seen from C3

atom x y z
C1 1.457 -2.713 -1.143
O2 0.870 -1.738 -0.274
C3 1.350 -0.511 -0.433
O4 2.242 -0.208 -1.185
C5 0.712 0.514 0.491
C6 0.330 1.763 -0.272
C7 -0.643 1.497 -1.404
C8 -1.354 2.699 -1.962
O9 -0.817 0.380 -1.836
O10 -0.457 0.021 1.136
C11 -0.245 -0.731 2.241
C12 -1.534 -1.308 2.737
O13 0.839 -0.902 2.730
H14 1.248 -2.454 -2.179
H15 2.533 -2.753 -0.991
H16 0.994 -3.655 -0.879
H17 1.463 0.750 1.245
H18 1.232 2.196 -0.711
H19 -0.086 2.502 0.412
H20 -0.640 3.490 -2.189
H21 -2.041 3.090 -1.210
H22 -1.907 2.423 -2.854
H23 -1.373 -1.774 3.702
H24 -2.292 -0.531 2.807
H25 -1.881 -2.049 2.019

**CC(=O)/C=C\C(=O)OCC(C)(C)C**

Bonds of each atom but hydrogen, with their lengths:
C1: C2 1.500, H14 1.085, H15 1.092, H16 1.087
C2: C1 1.500, O3 1.210, C4 1.505
O3: C2 1.210
C4: C2 1.505, C5 1.334, H17 1.085
C5: C4 1.334, C6 1.479, H18 1.080
C6: C5 1.479, O7 1.208, O8 1.339
O7: C6 1.208
O8: C6 1.339, C9 1.439
C9: O8 1.439, C10 1.519, H19 1.091, H20 1.090
C10: C9 1.519, C11 1.526, C12 1.527, C13 1.526
C11: C10 1.526, H21 1.091, H22 1.089, H23 1.090
C12: C10 1.527, H24 1.091, H25 1.091, H26 1.090
C13: C10 1.526, H27 1.091, H28 1.088, H29 1.091

Double bonds: C2=O3, C4=C5, C6=O7

C4=C5 Z: C2 and C6 on the same side

atom x y z
C1 -4.570 -0.781 0.314
C2 -3.866 -1.506 -0.795
O3 -4.248 -1.501 -1.943
C4 -2.702 -2.385 -0.425
C5 -1.448 -1.988 -0.203
C6 -1.062 -0.562 -0.268
O7 -1.820 0.351 -0.492
O8 0.249 -0.409 -0.044
C9 0.721 0.949 -0.111
C10 2.218 0.964 0.145
C11 2.518 0.427 1.542
C12 2.669 2.419 0.044
C13 2.941 0.127 -0.907
H14 -5.355 -0.156 -0.100
H15 -5.005 -1.515 0.996
H16 -3.861 -0.177 0.875
H17 -2.930 -3.445 -0.396
H18 -0.663 -2.700 0.007
H19 0.485 1.349 -1.098
H20 0.188 1.541 0.633
H21 2.019 1.027 2.304
H22 2.182 -0.604 1.644
H23 3.590 0.457 1.735
H24 2.149 3.045 0.770
H25 2.479 2.822 -0.952
H26 3.739 2.496 0.239
H27 2.722 0.492 -1.911
H28 2.642 -0.918 -0.850
H29 4.020 0.183 -0.755

**C=C/C=C/OCc1ccncc1**

Bonds of each atom but hydrogen, with their lengths:
C1: C2 1.338, H13 1.082, H14 1.080
C2: C1 1.338, C3 1.453, H15 1.084
C3: C2 1.453, C4 1.341, H16 1.081
C4: C3 1.341, O5 1.352, H17 1.081
O5: C4 1.352, C6 1.412
C6: O5 1.412, C7 1.499, H18 1.095, H19 1.094
C7: C6 1.499, C8 1.392, C12 1.389
C8: C7 1.392, C9 1.386, H20 1.083
C9: C8 1.386, N10 1.337, H21 1.082
N10: C9 1.337, C11 1.332
C11: N10 1.332, C12 1.392, H22 1.082
C12: C7 1.389, C11 1.392, H23 1.078

Double bonds: C1=C2, C3=C4
Aromatic bonds: C7:C8, C7:C12, C8:C9, C9:N10, N10:C11, C11:C12

C3=C4 E: C2 and O5 on opposite sides

atom x y z
C1 -1.225 -4.455 -1.636
C2 -1.354 -3.161 -1.950
C3 -0.813 -2.072 -1.155
C4 -0.991 -0.796 -1.526
O5 -0.552 0.320 -0.901
C6 0.183 0.114 0.287
C7 0.597 1.437 0.858
C8 1.314 1.474 2.051
C9 1.699 2.701 2.569
N10 1.421 3.873 1.988
C11 0.733 3.824 0.848
C12 0.301 2.647 0.244
H13 -0.694 -4.766 -0.746
H14 -1.647 -5.228 -2.261
H15 -1.894 -2.885 -2.848
H16 -0.264 -2.331 -0.260
H17 -1.540 -0.538 -2.421
H18 -0.430 -0.431 1.012
H19 1.068 -0.493 0.073
H20 1.572 0.562 2.574
H21 2.257 2.751 3.495
H22 0.512 4.778 0.387
H23 -0.254 2.674 -0.680

**Nc1ccc(C(=O)CC(F)F)cc1**

Bonds of each atom but hydrogen, with their lengths:
N1: C2 1.385, H14 1.004, H15 1.004
C2: N1 1.385, C3 1.398, C13 1.401
C3: C2 1.398, C4 1.385, H16 1.081
C4: C3 1.385, C5 1.395, H17 1.081
C5: C4 1.395, C6 1.480, C12 1.400
C6: C5 1.480, O7 1.217, C8 1.519
O7: C6 1.217
C8: C6 1.519, C9 1.505, H18 1.090, H19 1.091
C9: C8 1.505, F10 1.363, F11 1.358, H20 1.085
F10: C9 1.363
F11: C9 1.358
C12: C5 1.400, C13 1.380, H21 1.080
C13: C2 1.401, C12 1.380, H22 1.083

Double bond: C6=O7
Aromatic bonds: C2:C3, C2:C13, C3:C4, C4:C5, C5:C12, C12:C13

atom x y z
N1 1.507 -0.212 3.848
C2 0.988 -0.024 2.578
C3 0.899 -1.092 1.681
C4 0.331 -0.908 0.431
C5 -0.166 0.337 0.044
C6 -0.789 0.579 -1.276
O7 -1.258 1.662 -1.573
C8 -0.861 -0.577 -2.259
C9 -1.266 -0.116 -3.633
F10 -1.545 -1.204 -4.405
F11 -0.229 0.531 -4.224
C12 -0.078 1.402 0.949
C13 0.488 1.228 2.195
H14 1.829 0.617 4.314
H15 2.132 -0.990 3.955
H16 1.273 -2.065 1.969
H17 0.277 -1.753 -0.241
H18 0.097 -1.090 -2.339
H19 -1.595 -1.300 -1.900
H20 -2.126 0.545 -3.642
H21 -0.463 2.365 0.646
H22 0.551 2.060 2.885

**C=C(/C=C\c1ccco1)COC**

Bonds of each atom but hydrogen, with their lengths:
C1: C2 1.334, H13 1.079, H14 1.081
C2: C1 1.334, C3 1.481, C10 1.501
C3: C2 1.481, C4 1.344, H15 1.084
C4: C3 1.344, C5 1.447, H16 1.082
C5: C4 1.447, C6 1.366, O9 1.369
C6: C5 1.366, C7 1.426, H17 1.076
C7: C6 1.426, C8 1.356, H18 1.076
C8: C7 1.356, O9 1.356, H19 1.074
O9: C5 1.369, C8 1.356
C10: C2 1.501, O11 1.406, H20 1.096, H21 1.100
O11: C10 1.406, C12 1.410
C12: O11 1.410, H22 1.094, H23 1.094, H24 1.086

Double bonds: C1=C2, C3=C4
Aromatic bonds: C5:C6, C5:O9, C6:C7, C7:C8, C8:O9

C3=C4 Z: C2 and C5 on the same side

atom x y z
C1 1.379 0.573 2.160
C2 1.280 0.631 0.831
C3 0.994 1.891 0.108
C4 -0.151 2.160 -0.542
C5 -1.327 1.319 -0.595
C6 -1.739 0.177 0.032
C7 -3.039 -0.115 -0.477
C8 -3.326 0.864 -1.370
O9 -2.301 1.747 -1.457
C10 1.485 -0.571 -0.045
O11 1.439 -1.754 0.713
C12 1.663 -2.886 -0.097
H13 1.589 -0.362 2.656
H14 1.235 1.459 2.762
H15 1.768 2.650 0.101
H16 -0.248 3.102 -1.065
H17 -1.188 -0.372 0.775
H18 -3.676 -0.941 -0.213
H19 -4.175 1.068 -1.995
H20 0.721 -0.590 -0.831
H21 2.459 -0.483 -0.549
H22 0.901 -2.967 -0.878
H23 2.648 -2.843 -0.571
H24 1.612 -3.760 0.546